## Reaction enthalpies from bond strengths, calculated (gas phase, 298.15 K, bond dissociation enthalpies in kcal/mol, ±0.6 kcal/mol)

NC(C(=O)OCC1CC1)[N+](=O)[O-] + hydrogen bromide (Br) -> bromocyclopropane (BrC1CC1) + COC(=O)C(N)[N+](=O)[O-]
Broken: C-C in NC(C(=O)OCC1CC1)[N+](=O)[O-] 100.3, Br-H in hydrogen bromide (Br) 87.2
Formed: C-Br in bromocyclopropane (BrC1CC1) 77.5, C-H in COC(=O)C(N)[N+](=O)[O-] 100.5
ΔH = 187.5 - 178.0 = 9.5 kcal/mol